Bond dissociation enthalpy by substituent (computed, gas phase, 298.15 K, ±0.02 eV)

substituent: molecule | product | bond dissociation enthalpy (eV)
isopropyl: CCNCC(C)C | CC[N]CC(C)C + [H] | 4.050
benzyl: CCNCCc1ccccc1 | CC[N]CCc1ccccc1 + [H] | 4.074
hydroxymethyl: CCNCCO | CC[N]CCO + [H] | 4.082
cyclopropyl: CCNCC1CC1 | CC[N]CC1CC1 + [H] | 4.087
acetamido: CCNCNC(C)=O | CC[N]CNC(C)=O + [H] | 4.110
acetyl: CCNCC(C)=O | CC[N]CC(C)=O + [H] | 4.129
methylsulfonyl: CCNCS(C)(=O)=O | CC[N]CS(C)(=O)=O + [H] | 4.132
mercapto: CCNCS | CC[N]CS + [H] | 4.148
hydroxy: CCNCO | CC[N]CO + [H] | 4.148
carboxy: CCNCC(=O)O | CC[N]CC(=O)O + [H] | 4.162
cyano: CCNCC#N | CC[N]CC#N + [H] | 4.204
fluoro: CCNCF | CC[N]CF + [H] | 4.315

ethyl: CCc1cc(C2CC2)n[nH]1 | CCc1[c]c(C2CC2)n[nH]1 + [H] | 5.206
benzyl: c1ccc(Cc2cc(C3CC3)n[nH]2)cc1 | [c]1c(C2CC2)n[nH]c1Cc1ccccc1 + [H] | 5.208
4-cyanophenyl: N#Cc1ccc(-c2cc(C3CC3)n[nH]2)cc1 | N#Cc1ccc(-c2[c]c(C3CC3)n[nH]2)cc1 + [H] | 5.209
aminomethyl: NCc1cc(C2CC2)n[nH]1 | NCc1[c]c(C2CC2)n[nH]1 + [H] | 5.209
allyl: C=CCc1cc(C2CC2)n[nH]1 | C=CCc1[c]c(C2CC2)n[nH]1 + [H] | 5.210
vinyl: C=Cc1cc(C2CC2)n[nH]1 | C=Cc1[c]c(C2CC2)n[nH]1 + [H] | 5.218
methylthio: CSc1cc(C2CC2)n[nH]1 | CSc1[c]c(C2CC2)n[nH]1 + [H] | 5.239
mercapto: Sc1cc(C2CC2)n[nH]1 | Sc1[c]c(C2CC2)n[nH]1 + [H] | 5.247
ethynyl: C#Cc1cc(C2CC2)n[nH]1 | C#Cc1[c]c(C2CC2)n[nH]1 + [H] | 5.248
methoxycarbonyl: COC(=O)c1cc(C2CC2)n[nH]1 | COC(=O)c1[c]c(C2CC2)n[nH]1 + [H] | 5.253
carboxy: O=C(O)c1cc(C2CC2)n[nH]1 | O=C(O)c1[c]c(C2CC2)n[nH]1 + [H] | 5.259
methylsulfonyl: CS(=O)(=O)c1cc(C2CC2)n[nH]1 | CS(=O)(=O)c1[c]c(C2CC2)n[nH]1 + [H] | 5.266